Distorted molecules, computed positions (pm) and forces (nN, ±0.014). Atoms in the order of the SMILES, hydrogens last

OCCC(=S)c1ccc(Cl)cc1

Energy above the relaxed shape: 467 zJ

atom x y z Fx Fy Fz
O1 224.0 123.6 125.2 -0.060 0.006 -0.012
C2 163.2 64.8 239.2 0.002 0.037 0.000
C3 18.7 22.5 213.6 0.017 -0.048 -0.070
C4 9.0 -86.6 109.5 -0.011 -0.380 0.153
S5 57.9 -237.9 147.6 0.044 0.016 0.035
C6 -41.0 -52.0 -24.9 0.587 -1.091 2.133
C7 -96.4 -150.6 -107.7 -0.022 -0.215 0.157
C8 -142.1 -119.7 -234.6 -0.881 -2.090 -1.044
C9 -130.7 11.0 -280.9 -4.423 -9.652 -5.335
Cl10 -186.7 49.7 -439.6 0.462 0.544 0.836
C11 -77.9 80.4 -190.2 1.695 22.860 -9.395
C12 -32.0 79.1 -73.5 3.321 -4.646 11.214
H13 250.9 53.2 65.8 0.025 -0.023 -0.013
H14 220.2 -21.5 273.9 -0.002 -0.006 0.008
H15 164.7 141.0 316.8 0.010 -0.001 0.007
H16 -21.2 -17.1 306.9 -0.013 0.012 0.010
H17 -40.3 109.5 185.3 -0.026 0.039 0.007
H18 -103.6 -251.7 -70.4 0.001 0.054 -0.024
H19 -186.0 -195.5 -297.7 -0.024 -0.308 0.116
H20 -66.4 211.1 -239.9 -0.524 -5.436 1.964
H21 13.0 156.4 -13.1 -0.175 0.330 -0.746

CC(=O)NN[C@@H](NC(C)=O)C(=O)O

Energy above the relaxed shape: 821 zJ

atom x y z Fx Fy Fz
C1 -168.5 328.5 47.4 -3.466 -2.173 1.661
C2 -145.6 190.9 -2.3 4.858 -1.283 -0.706
O3 -201.0 86.7 27.9 -1.763 0.526 0.568
N4 -28.0 179.6 -76.6 -2.281 -1.435 1.488
N5 -4.4 63.3 -149.5 -3.921 -2.786 0.809
C6 75.7 -34.9 -79.4 9.847 5.137 2.525
N7 42.2 -85.0 56.7 -22.954 18.525 -15.382
C8 101.7 -161.8 120.6 11.973 -15.895 13.474
C9 35.8 -219.4 252.4 -10.663 0.960 -13.809
O10 214.6 -201.1 85.0 0.199 -0.365 0.456
C11 101.8 -135.4 -184.7 -2.684 -9.735 -1.522
O12 9.6 -226.2 -197.6 6.810 6.178 -0.533
O13 226.9 -134.1 -249.1 -4.966 7.109 7.347
H14 -255.4 368.7 3.8 -2.351 0.380 -0.950
H15 -99.6 402.0 31.3 4.020 2.011 -1.019
H16 -189.0 324.5 152.9 -0.076 -0.250 0.754
H17 5.0 257.8 -123.1 1.084 2.776 -1.331
H18 -99.8 17.2 -167.5 2.603 1.349 0.240
H19 185.2 26.3 -53.3 -4.492 -2.789 -1.773
H20 -79.9 -49.2 64.3 7.099 -2.415 0.776
H21 82.2 -207.3 330.9 7.896 3.129 12.277
H22 -74.4 -177.7 259.7 3.471 -1.208 0.178
H23 26.9 -324.5 242.2 -0.202 -1.704 -0.899
H24 241.4 -200.3 -307.0 -0.040 -6.049 -4.630